Calculated geometry (gas phase, Å, at the energy minimum)

N#Cc1cccc(CCc2ccccc2)c1, C15H13N

29
N#Cc1cccc(CCc2ccccc2)c1 C15H13N
N -0.49 -4.38 0.04
C -0.86 -3.34 -0.30
C -1.32 -2.05 -0.74
C -1.88 -1.91 -2.01
C -2.31 -0.66 -2.42
C -2.18 0.44 -1.57
C -1.63 0.30 -0.30
C -1.43 1.51 0.58
C -0.08 2.20 0.31
C 1.09 1.30 0.62
C 1.52 1.15 1.94
C 2.54 0.26 2.26
C 3.14 -0.50 1.26
C 2.73 -0.35 -0.06
C 1.71 0.54 -0.37
C -1.20 -0.96 0.11
H -1.97 -2.77 -2.65
H -2.75 -0.53 -3.40
H -2.52 1.41 -1.90
H -2.23 2.22 0.41
H -1.47 1.21 1.63
H -0.02 3.10 0.91
H -0.03 2.50 -0.74
H 1.05 1.73 2.73
H 2.86 0.15 3.29
H 3.93 -1.19 1.51
H 3.19 -0.93 -0.84
H 1.38 0.65 -1.40
H -0.75 -1.09 1.09

Rotational constants (GHz): 0.741, 0.441, 0.323

CCCNC(=O)CC1CC1, C8H15NO

25
CCCNC(=O)CC1CC1 C8H15NO
C 1.24 1.06 -2.46
C 0.73 -0.36 -2.71
C -0.63 -0.61 -2.09
N -0.63 -0.49 -0.64
C -0.19 -1.49 0.15
O 0.14 -2.58 -0.29
C -0.13 -1.19 1.64
C -0.87 0.03 2.12
C -0.37 0.74 3.34
C -0.22 1.39 1.99
H 1.35 1.25 -1.39
H 0.54 1.80 -2.86
H 2.20 1.22 -2.93
H 0.66 -0.54 -3.78
H 1.44 -1.09 -2.31
H -0.96 -1.62 -2.32
H -1.37 0.09 -2.48
H -0.81 0.40 -0.21
H -0.48 -2.09 2.15
H 0.93 -1.10 1.89
H -1.94 0.01 1.99
H 0.52 0.35 3.82
H -1.10 1.16 4.02
H -0.84 2.24 1.77
H 0.78 1.42 1.57

Rotational constants (GHz): 2.006, 0.768, 0.617

C=C(C)[C@H]1C=CCC[C@H]1c1ccco1, C13H16O

30
C=C(C)[C@H]1C=CCC[C@H]1c1ccco1 C13H16O
C 0.53 2.40 0.38
C 0.40 1.23 1.02
C 1.46 0.73 1.95
C -0.82 0.35 0.85
C -2.08 1.15 0.64
C -2.73 1.23 -0.52
C -2.28 0.55 -1.78
C -0.87 -0.01 -1.65
C -0.68 -0.69 -0.30
C 0.59 -1.44 -0.24
C 1.73 -1.43 -0.98
C 2.63 -2.37 -0.36
C 1.96 -2.88 0.70
O 0.72 -2.34 0.79
H 1.41 3.01 0.51
H -0.26 2.79 -0.25
H 2.30 1.43 1.99
H 1.05 0.63 2.96
H 1.84 -0.25 1.66
H -0.93 -0.22 1.78
H -2.45 1.70 1.50
H -3.64 1.82 -0.57
H -2.98 -0.26 -2.01
H -2.34 1.25 -2.61
H -0.14 0.80 -1.74
H -0.67 -0.71 -2.46
H -1.50 -1.41 -0.17
H 1.92 -0.82 -1.84
H 3.62 -2.62 -0.67
H 2.21 -3.62 1.44

Rotational constants (GHz): 1.167, 0.560, 0.464

C=CC/C(CBr)=N/C, C6H10BrN

18
C=CC/C(CBr)=N/C C6H10BrN
C -2.65 -1.37 -0.24
C -1.34 -1.54 -0.10
C -0.31 -0.88 -0.97
C 0.54 0.09 -0.18
C -0.16 1.34 0.28
Br -0.07 2.68 -1.14
N 1.76 -0.20 0.05
C 2.57 0.75 0.80
H -3.06 -0.75 -1.02
H -3.36 -1.86 0.42
H -0.96 -2.17 0.70
H 0.36 -1.63 -1.40
H -0.80 -0.35 -1.78
H -1.21 1.16 0.45
H 0.30 1.79 1.15
H 2.46 1.77 0.43
H 2.32 0.73 1.86
H 3.61 0.46 0.70

Rotational constants (GHz): 1.580, 0.904, 0.625

C=CC/C(CBr)=N\C, C6H10BrN

18
C=CC/C(CBr)=N\C C6H10BrN
C 2.01 -0.77 0.21
C 1.33 -0.69 -0.94
C -0.10 -0.24 -1.09
C -0.80 -0.05 0.23
C -1.50 -1.25 0.80
Br -3.08 -1.68 -0.27
N -0.82 1.01 0.94
C -0.12 2.18 0.44
H 3.03 -1.10 0.22
H 1.56 -0.48 1.15
H 1.82 -0.98 -1.86
H -0.65 -0.97 -1.68
H -0.12 0.69 -1.66
H -0.88 -2.14 0.76
H -1.85 -1.04 1.80
H 0.89 1.95 0.10
H -0.06 2.92 1.23
H -0.67 2.63 -0.39

Rotational constants (GHz): 2.300, 0.708, 0.609

O=C(N[C@]12CCCC[C@H]1CCC2)c1cccc2ccccc12, C20H23NO

45
O=C(N[C@]12CCCC[C@H]1CCC2)c1cccc2ccccc12 C20H23NO
O -1.58 -1.35 0.24
C -0.41 -1.02 0.36
N -0.02 0.25 0.65
C -0.93 1.37 0.85
C -1.64 1.72 -0.47
C -0.68 2.29 -1.51
C 0.01 3.54 -0.97
C 0.76 3.23 0.32
C -0.13 2.57 1.37
C -1.20 3.48 2.00
C -2.35 2.54 2.42
C -1.94 1.13 1.97
C 0.73 -1.99 0.21
C 1.74 -1.99 1.14
C 2.82 -2.90 1.05
C 2.87 -3.79 0.01
C 1.85 -3.82 -0.97
C 1.91 -4.73 -2.06
C 0.93 -4.75 -3.01
C -0.16 -3.85 -2.92
C -0.25 -2.96 -1.88
C 0.76 -2.92 -0.88
H 0.97 0.44 0.61
H -2.14 0.82 -0.83
H -2.42 2.45 -0.26
H 0.07 1.54 -1.76
H -1.22 2.51 -2.43
H -0.74 4.31 -0.80
H 0.70 3.94 -1.71
H 1.20 4.14 0.74
H 1.60 2.57 0.08
H 0.51 2.19 2.18
H -0.78 4.03 2.84
H -1.54 4.22 1.28
H -3.28 2.84 1.93
H -2.54 2.57 3.49
H -2.77 0.51 1.66
H -1.42 0.61 2.78
H 1.70 -1.31 1.97
H 3.59 -2.89 1.80
H 3.69 -4.49 -0.07
H 2.75 -5.41 -2.12
H 0.99 -5.45 -3.83
H -0.93 -3.88 -3.67
H -1.09 -2.30 -1.80

Rotational constants (GHz): 0.609, 0.156, 0.149